Computed enthalpies of isomers (gas phase, 298.15 K):

**C6H8O2S (±0.018 eV)**

{"isomer": "OC[C@H](O)c1cccs1", "enthalpy_above_the_lowest_of_these_ev": 0.000}
{"isomer": "CC(=O)/C=C/C(=O)CS", "enthalpy_above_the_lowest_of_these_ev": 0.308}
{"isomer": "CSC(=C=O)CC(C)=O", "enthalpy_above_the_lowest_of_these_ev": 0.571}
{"isomer": "O=C[C@H]1C[C@H]2SCO[C@@H]12", "enthalpy_above_the_lowest_of_these_ev": 1.025}
{"isomer": "C#CCCOC(=S)CO", "enthalpy_above_the_lowest_of_these_ev": 1.918}

**C8H13NO3 (±0.01 eV)**

{"isomer": "CC[C@H]1C[C@H](NC(C)=O)OC1=O", "enthalpy_above_the_lowest_of_these_ev": 0.000}
{"isomer": "CC[C@H]1C[C@@H](NC(C)=O)OC1=O", "enthalpy_above_the_lowest_of_these_ev": 0.026}

**C7H14N6 (±0.02 eV)**

{"isomer": "CNc1n[nH]c(N[C@H]2CCNC2)n1", "enthalpy_above_the_lowest_of_these_ev": 0.000}
{"isomer": "C1CC[C@H](NCc2nnn[nH]2)NC1", "enthalpy_above_the_lowest_of_these_ev": 0.965}
{"isomer": "c1nnnn1CN[C@H]1CCCCN1", "enthalpy_above_the_lowest_of_these_ev": 1.027}

**C3H7FN2O3S (±0.02 eV)**

{"isomer": "NC(=O)CS(=O)(=O)NCF", "enthalpy_above_the_lowest_of_these_ev": 0.000}
{"isomer": "NC(=O)CNS(=O)(=O)CF", "enthalpy_above_the_lowest_of_these_ev": 0.385}

**C3H3FO2 (±0.007 eV)**

{"isomer": "O=C(O)/C=C/F", "enthalpy_above_the_lowest_of_these_ev": 0.000}
{"isomer": "O=C(O)/C=C\\F", "enthalpy_above_the_lowest_of_these_ev": 0.124}

**C12H9N7O2 (±0.013 eV)**

{"isomer": "O=C(Nc1ncc[nH]1)c1ccc(/C=N/O)c2nnncc12", "enthalpy_above_the_lowest_of_these_ev": 0.000}
{"isomer": "O=C(Nc1ncc[nH]1)c1ccc(/C=N\\O)c2nnncc12", "enthalpy_above_the_lowest_of_these_ev": 0.102}

**C9H16BN3O5S (±0.013 eV)**

{"isomer": "COB(O)[C@H]1[C@@](C)(S)[C@@]1(N/C=C/NC(C)=O)[N+](=O)[O-]", "enthalpy_above_the_lowest_of_these_ev": 0.000}
{"isomer": "COB(O)[C@H]1[C@](N/C=C\\NC(C)=O)([N+](=O)[O-])[C@@]1(C)S", "enthalpy_above_the_lowest_of_these_ev": 0.023}
{"isomer": "COB(O)[C@H]1[C@](N/C=C/NC(C)=O)([N+](=O)[O-])[C@@]1(C)S", "enthalpy_above_the_lowest_of_these_ev": 0.045}
{"isomer": "COB(O)[C@H]1[C@@](C)(S)[C@@]1(N/C=C\\NC(C)=O)[N+](=O)[O-]", "enthalpy_above_the_lowest_of_these_ev": 0.092}

**C8H10F3NO (±0.02 eV)**

{"isomer": "N#C[C@H]1CCC[C@H](OC(F)(F)F)C1", "enthalpy_above_the_lowest_of_these_ev": 0.000}
{"isomer": "O=C1C[C@H](C(F)(F)F)CN1C1CC1", "enthalpy_above_the_lowest_of_these_ev": 0.521}
{"isomer": "O=C1C[C@H](C2CC2)CN1C(F)(F)F", "enthalpy_above_the_lowest_of_these_ev": 0.612}
{"isomer": "CC#CCC(=O)N(C)CC(F)(F)F", "enthalpy_above_the_lowest_of_these_ev": 1.563}
{"isomer": "CC#CCN(C)/C=C/OC(F)(F)F", "enthalpy_above_the_lowest_of_these_ev": 2.894}